# Acidities, computed (isolated molecules, 298.15 K, machine-learned potential, ±2 kJ/mol)

## C#Cc1ccc(C=O)c(SC)c1

ion formed,atom,deprotonation enthalpy (kJ/mol)
[C-]#Cc1ccc(C=O)c(SC)c1,C,1507.2

## CCCOC(=O)C(O)C(=O)O

ion formed,atom,deprotonation enthalpy (kJ/mol)
CCCOC(=O)C(O)C(=O)[O-],O,1374.5
CCCOC(=O)[C-](O)C(=O)O,C,1439.6

## CC#CCC([SiH3])CO

ion formed,atom,deprotonation enthalpy (kJ/mol)
CC#CCC([SiH3])C[O-],O,1538.2

## C#CCC1C=CCOO1

ion formed,atom,deprotonation enthalpy (kJ/mol)
[C-]#CCC1C=CCOO1,C,1562.8